Bonds broken and formed (calculated, isolated molecules, 298.15 K, bond dissociation enthalpies in kJ/mol, ±3 kJ/mol)

C[Si](C)(C)C(Cc1ccc(N)cc1)C(=O)O + CCl (chloromethane) → C[Si](C)(C)C + Nc1ccc(CC(Cl)C(=O)O)cc1; broken Si-C in C[Si](C)(C)C(Cc1ccc(N)cc1)C(=O)O 358, C-Cl in CCl (chloromethane) 350; formed Si-C in C[Si](C)(C)C 389, C-Cl in Nc1ccc(CC(Cl)C(=O)O)cc1 315; ΔH 708 - 704 = 4 kJ/mol

CC(C)(C)CCc1cccc(O)c1 + ClCl (chlorine) → Cl (hydrogen chloride) + CC(C)(C)CCc1ccc(Cl)c(O)c1; broken H-C in CC(C)(C)CCc1cccc(O)c1 475, Cl-Cl in ClCl (chlorine) 242; formed H-Cl in Cl (hydrogen chloride) 431, C-Cl in CC(C)(C)CCc1ccc(Cl)c(O)c1 415; ΔH 717 - 846 = -129 kJ/mol